Reaction energies, calculated (gas phase, 298.15 K, ±0.5 to 1 kcal/mol)

| reaction | type | heat of reaction (kcal/mol) | ΔG (kcal/mol) | log10 K |
| --- | --- | --- | --- | --- |
| O=C(Cc1ccc([N+](=O)[O-])cc1)OO + C (methane) ⇌ CCc1ccc([N+](=O)[O-])cc1 + O=COO (performic acid) | exchange of groups with methane | 8.2 | 5.8 | -4.2 |
| O=C(Cc1ccc([N+](=O)[O-])cc1)OO + ClCl (chlorine) ⇌ O=C(Cc1ccc([N+](=O)[O-])cc1Cl)OO + Cl (hydrogen chloride) | chlorination of the aromatic ring | -28.2 | -27.4 | 20.1 |
| N#CCNCF + C (methane) ⇌ CC#N (acetonitrile) + CNCF | exchange of groups with methane | -0.7 | -1.8 | 1.3 |
| N#CCNCF + ClCl (chlorine) ⇌ N#CCNC(F)Cl + Cl (hydrogen chloride) | chlorination of a saturated carbon | -28.8 | -28.1 | 20.6 |
| FC(F)(F)C1CCC(Cc2ccccc2)C1 + ClCl (chlorine) ⇌ FC(F)(F)C1CC(Cc2ccccc2)CC1Cl + Cl (hydrogen chloride) | chlorination of a saturated carbon | -29.7 | -28.9 | 21.2 |
| FC(F)(F)C1CCC(Cc2ccccc2)C1 + O[N+](=O)[O-] (nitric acid) ⇌ O=[N+]([O-])c1ccc(CC2CCC(C(F)(F)F)C2)cc1 + O (water) | nitration of the aromatic ring with nitric acid | -30.7 | -29.0 | 21.2 |
| NC(CCO)CC(F)(F)F + ClCl (chlorine) ⇌ NC(CC(F)(F)F)C(Cl)CO + Cl (hydrogen chloride) | chlorination of a saturated carbon | -31.1 | -30.4 | 22.3 |
| NC(CCO)CC(F)(F)F + C (methane) ⇌ CC(F)(F)F + CC(N)CCO | exchange of groups with methane | -0.6 | -2.2 | 1.6 |
| CC(=O)c1cccc(C=CCC(F)(F)F)c1 + Cl (hydrogen chloride) ⇌ CC(=O)c1cccc(C(Cl)CCC(F)(F)F)c1 | addition of hydrogen chloride to the C=C bond | -12.5 | -1.4 | 1.0 |
| CC(=O)c1cccc(C=CCC(F)(F)F)c1 + [H][H] (hydrogen) ⇌ CC(=O)c1cccc(CCCC(F)(F)F)c1 | hydrogenation of the C=C bond | -27.5 | -18.2 | 13.3 |
| O=CCCC(=O)c1ccc(F)cc1 + [H][H] (hydrogen) ⇌ O=C(CCCO)c1ccc(F)cc1 | hydrogenation of the C=O bond | -16.6 | -7.4 | 5.4 |
| O=CCCC(=O)c1ccc(F)cc1 + ClCl (chlorine) ⇌ O=CCCC(=O)c1ccc(F)cc1Cl + Cl (hydrogen chloride) | chlorination of the aromatic ring | -25.1 | -24.2 | 17.7 |
| C=CCC=CC1CC1N + Br (hydrogen bromide) ⇌ CC(Br)CC=CC1CC1N | addition of hydrogen bromide to the C=C bond | -20.0 | -8.8 | 6.4 |
| C=CCC=CC1CC1N + ClCl (chlorine) ⇌ C=CC(Cl)C=CC1CC1N + Cl (hydrogen chloride) | chlorination of a saturated carbon | -30.2 | -29.6 | 21.7 |
| O=C(CBr)SC[N+](=O)[O-] + C (methane) ⇌ CBr (bromomethane) + CC(=O)SC[N+](=O)[O-] | exchange of groups with methane | -0.9 | -2.9 | 2.1 |
| O=C(CBr)SC[N+](=O)[O-] + Cl (hydrogen chloride) ⇌ O=C(CCl)SC[N+](=O)[O-] + Br (hydrogen bromide) | exchange of bromine for chlorine | 2.1 | 2.0 | -1.4 |
| CC(C)(C)c1cncc2cnccc12 + ClCl (chlorine) ⇌ CC(C)(C)c1c(Cl)ncc2cnccc12 + Cl (hydrogen chloride) | chlorination of the aromatic ring | -20.1 | -19.3 | 14.2 |
| CC(C)(C)c1cncc2cnccc12 + O[N+](=O)[O-] (nitric acid) ⇌ CC(C)(C)c1cncc2cncc([N+](=O)[O-])c12 + O (water) | nitration of the aromatic ring with nitric acid | -15.2 | -13.3 | 9.8 |
| FN1CCOC(C(F)(F)F)C1 + ClCl (chlorine) ⇌ FN1CC(Cl)OC(C(F)(F)F)C1 + Cl (hydrogen chloride) | chlorination of a saturated carbon | -30.2 | -29.6 | 21.7 |
| FN1CCOC(C(F)(F)F)C1 + C (methane) ⇌ CC1CN(F)CCO1 + FC(F)F (fluoroform) | exchange of groups with methane | 2.6 | 0.9 | -0.6 |
| C=Cc1cc2cccc(SC)c2[nH]1 + BrBr (bromine) ⇌ CSc1cccc2cc(C(Br)CBr)[nH]c12 | addition of bromine to the C=C bond | -25.1 | -13.1 | 9.6 |
| C=Cc1cc2cccc(SC)c2[nH]1 + ClCl (chlorine) ⇌ C=Cc1cc2c(Cl)ccc(SC)c2[nH]1 + Cl (hydrogen chloride) | chlorination of the aromatic ring | -30.1 | -29.7 | 21.8 |
| C#Cc1cc2ccc(C=O)cc2o1 + O[N+](=O)[O-] (nitric acid) ⇌ C#Cc1oc2cc(C=O)ccc2c1[N+](=O)[O-] + O (water) | nitration of the aromatic ring with nitric acid | -24.3 | -23.0 | 16.8 |
| C#Cc1cc2ccc(C=O)cc2o1 + ClCl (chlorine) ⇌ C#Cc1cc2cc(Cl)c(C=O)cc2o1 + Cl (hydrogen chloride) | chlorination of the aromatic ring | -26.4 | -26.0 | 19.1 |